Calculated positions (Å) and forces (eV/Å, ±0.009), a distorted molecule. Atoms in the order of the SMILES, hydrogens last

## C[S@@](=O)[C@@H](N)CS

Energy above the relaxed shape: 0.311 eV

{"atoms": ["C", "S", "O", "C", "N", "C", "S", "H", "H", "H", "H", "H", "H", "H", "H", "H"],
 "positions": [[-2.144, -0.377, -0.68], [-0.897, 0.777, -0.174], [-1.33, 1.345, 1.179], [0.461, -0.481, 0.159], [1.048, -0.933, -1.045], [1.438, 0.18, 1.091], [2.353, 1.612, 0.369], [-1.788, -0.963, -1.601], [-2.345, -1.065, 0.157], [-3.02, 0.177, -0.904], [-0.053, -1.277, 0.691], [0.437, -1.408, -1.658], [1.584, -0.126, -1.511], [0.901, 0.535, 2.018], [2.173, -0.524, 1.34], [1.351, 2.522, 0.541]],
 "forces": [[0.93, -1.896, -0.592], [0.171, 0.996, 1.467], [0.377, -0.757, -1.47], [-0.921, 0.593, -0.113], [2.194, 1.886, -0.24], [-1.118, 1.746, 0.637], [-0.756, -0.011, 0.223], [-0.561, 0.916, 1.291], [0.051, 0.197, -0.303], [-0.759, 0.473, -0.322], [0.02, -0.264, 0.059], [-0.556, -0.283, -0.717], [-1.25, -1.776, 0.731], [0.627, -0.433, -1.042], [1.101, -0.947, 0.479], [0.448, -0.44, -0.089]]}